Calculated positions (Å) and forces (eV/Å, ±0.009), one bond to hydrogen stretched or pressed. Atoms in the order of the SMILES, hydrogens last

molecule	bond	relaxed length (Å)	length (Å)	force on H, away from its neighbour (eV/Å)	energy above the relaxed shape (eV)
C=C/C=C\[C@@H]1C[C@@H]1Oc1ccccc1	C3–H18	1.084	1.193	-2.742	0.166

## C=C/C=C\[C@@H]1C[C@@H]1Oc1ccccc1

28
positions, forces
C -1.302 3.885 1.813 0.017 -0.013 -0.014
C -0.545 2.781 1.759 -0.024 0.097 -0.101
C 0.209 2.395 0.579 -0.137 1.542 -1.947
C 0.962 1.289 0.442 -0.017 0.119 -0.131
C 1.157 0.245 1.457 0.007 -0.041 0.015
C 2.518 -0.427 1.570 -0.014 -0.008 0.022
C 1.378 -1.184 1.004 0.019 0.046 -0.026
O 1.467 -1.453 -0.362 0.008 0.000 0.013
C 0.285 -1.617 -1.033 0.011 -0.006 0.005
C 0.402 -2.005 -2.367 -0.002 -0.005 -0.032
C -0.739 -2.189 -3.132 0.007 0.007 0.023
C -2.001 -1.993 -2.575 0.004 -0.003 -0.001
C -2.105 -1.607 -1.247 -0.028 0.009 0.016
C -0.967 -1.414 -0.465 -0.018 -0.008 -0.008
H -1.383 4.547 0.961 0.007 -0.008 0.006
H -1.852 4.148 2.704 -0.015 0.002 0.025
H -0.489 2.144 2.633 0.013 -0.004 -0.021
H 0.138 3.140 -0.350 0.161 -1.711 2.137
H 1.469 1.127 -0.501 0.000 -0.007 0.016
H 0.606 0.347 2.380 -0.003 0.002 0.013
H 3.268 -0.105 0.863 0.003 0.003 -0.005
H 2.879 -0.691 2.552 -0.005 0.008 -0.015
H 0.921 -1.975 1.584 -0.012 -0.020 0.014
H 1.389 -2.156 -2.779 -0.006 0.001 0.001
H -0.642 -2.489 -4.166 -0.001 -0.002 -0.003
H -2.890 -2.138 -3.172 0.004 0.000 -0.001
H -3.078 -1.447 -0.804 0.019 -0.001 -0.012
H -1.062 -1.094 0.561 0.000 0.002 0.008